# Geometry (calculated, gas phase, Å, at the energy minimum)

## CC(=O)N[C@H]1OC[C@@H](S[C@H]2CCO[C@H](F)N2)[C@@H]1[N+](=O)[O-], C10H16FN3O5S

36
CC(=O)N[C@H]1OC[C@@H](S[C@H]2CCO[C@H](F)N2)[C@@H]1[N+](=O)[O-]
C -2.4068 -1.0849 -4.3596
C -1.3222 -0.8031 -3.3535
O -0.9812 0.3282 -3.0576
N -0.7356 -1.9005 -2.7952
C 0.3844 -1.8202 -1.8974
O 1.5545 -1.3279 -2.5107
C 1.8755 -0.0401 -1.9896
C 1.3878 -0.0804 -0.5442
S 1.2036 1.5970 0.0887
C 0.8343 1.2481 1.8169
C 0.9899 2.5174 2.6436
C 0.5238 2.2257 4.0610
O -0.8046 1.7004 4.0691
C -0.9453 0.5660 3.2890
F -0.2021 -0.4486 3.8482
N -0.5180 0.6974 1.9270
C 0.1220 -0.9132 -0.6670
N -0.1401 -1.8156 0.4991
O 0.7997 -2.1717 1.1898
O -1.2933 -2.1946 0.6271
H -3.2211 -0.3857 -4.1944
H -2.0057 -0.9071 -5.3561
H -2.7809 -2.1045 -4.3047
H -1.0016 -2.8087 -3.1276
H 0.5852 -2.8421 -1.5750
H 1.3600 0.7366 -2.5552
H 2.9519 0.0871 -2.0601
H 2.1030 -0.6216 0.0732
H 1.5284 0.4838 2.1705
H 2.0287 2.8471 2.6534
H 0.3798 3.3130 2.2095
H 0.4827 3.1302 4.6605
H 1.1962 1.5145 4.5449
H -1.9942 0.2871 3.3263
H -1.1675 1.3068 1.4418
H -0.7709 -0.3158 -0.7918

Rotational constants (GHz): 0.582, 0.193, 0.179

## CS(=O)(=O)c1ccc(CCl)s1, C6H7ClO2S2

18
CS(=O)(=O)c1ccc(CCl)s1
C -0.7202 -2.3864 -1.7367
S -1.7774 -1.4016 -0.7225
O -2.1977 -2.2073 0.3833
O -2.7268 -0.7552 -1.5755
C -0.7157 -0.1611 -0.1004
C -0.5345 1.0840 -0.6396
C 0.4030 1.8427 0.1017
C 0.9070 1.1571 1.1768
C 1.9082 1.6467 2.1583
Cl 3.5438 0.9897 1.8190
S 0.2332 -0.4164 1.3028
H -0.3273 -1.7699 -2.5394
H -1.3469 -3.1822 -2.1340
H 0.0769 -2.7980 -1.1243
H -1.0722 1.4237 -1.5108
H 0.6927 2.8548 -0.1375
H 1.9873 2.7278 2.1041
H 1.6666 1.3517 3.1746

Rotational constants (GHz): 1.907, 0.363, 0.344

## CC(=O)N[C@]12CC[C@H](C(N)=O)CC[C@]1(CSc1ccccc1)C2, C18H24N2O2S

47
CC(=O)N[C@]12CC[C@H](C(N)=O)CC[C@]1(CSc1ccccc1)C2
C 1.6229 2.7495 -3.1551
C 1.8019 1.9155 -1.9084
O 2.8062 1.9796 -1.2249
N 0.7506 1.0923 -1.6139
C 0.8651 0.1058 -0.5642
C 1.4391 -1.1856 -1.0743
C 0.5028 -1.6687 -2.1979
C -1.0265 -1.7192 -1.9211
C -1.6321 -2.2930 -3.1972
N -2.2201 -3.5120 -3.0817
O -1.5907 -1.6929 -4.2550
C -1.8336 -0.4097 -1.6598
C -1.6384 0.3951 -0.3383
C -0.3517 -0.0106 0.3343
C -0.4950 -1.2536 1.1968
S -1.5298 -0.9841 2.6746
C -0.5242 0.1539 3.5866
C 0.5523 -0.3116 4.3422
C 1.3551 0.5858 5.0365
C 1.0774 1.9488 4.9923
C -0.0075 2.4127 4.2563
C -0.8067 1.5183 3.5525
C 0.8562 0.7977 0.7659
H 2.0001 3.7492 -2.9603
H 0.5871 2.8045 -3.4844
H 2.2225 2.3132 -3.9527
H 0.0582 0.9731 -2.3311
H 2.4438 -1.0470 -1.4777
H 1.5042 -1.9291 -0.2812
H 0.6485 -1.0488 -3.0833
H 0.8035 -2.6767 -2.4950
H -1.2148 -2.4296 -1.1162
H -2.2413 -4.0104 -2.2145
H -2.6169 -3.9306 -3.9031
H -1.6692 0.2306 -2.5287
H -2.8877 -0.6874 -1.7333
H -2.4759 0.2158 0.3363
H -1.6441 1.4593 -0.5693
H 0.4702 -1.6300 1.5305
H -1.0135 -2.0684 0.6956
H 0.7539 -1.3735 4.3802
H 2.1918 0.2215 5.6157
H 1.7018 2.6452 5.5335
H -0.2276 3.4703 4.2227
H -1.6432 1.8698 2.9649
H 0.8607 1.8753 0.7095
H 1.4148 0.3896 1.5955

Rotational constants (GHz): 0.359, 0.160, 0.125

## CC(=O)N[C@]12CC[C@@H](C(N)=O)CC[C@@]1(CSc1ccccc1)C2, C18H24N2O2S

47
CC(=O)N[C@]12CC[C@@H](C(N)=O)CC[C@@]1(CSc1ccccc1)C2
C 1.7998 -2.9412 2.2660
C 1.8584 -1.4572 1.9914
O 2.4936 -0.6944 2.6969
N 1.1492 -1.0420 0.9010
C 0.9668 0.3555 0.6127
C -0.0557 0.9828 1.5473
C -0.3586 2.4639 1.3613
C -1.3744 2.7522 0.2590
C -1.3755 4.2365 -0.0662
N -2.5993 4.7777 -0.3131
O -0.3557 4.8978 -0.1399
C -1.0906 1.9653 -1.0332
C 0.3901 1.9562 -1.4139
C 1.1849 0.7900 -0.8311
C 1.5719 -0.2508 -1.8574
S 0.1971 -0.9403 -2.8408
C -0.4320 -2.1827 -1.7453
C 0.2890 -3.3608 -1.5291
C -0.2110 -4.3416 -0.6814
C -1.4407 -4.1630 -0.0519
C -2.1702 -3.0019 -0.2784
C -1.6684 -2.0136 -1.1219
C 2.2241 1.0748 0.2249
H 1.1096 -3.1128 3.0913
H 1.4657 -3.5163 1.4053
H 2.7855 -3.2739 2.5784
H 0.5293 -1.7051 0.4645
H -0.9820 0.4021 1.4741
H 0.3344 0.8225 2.5542
H -0.7419 2.8663 2.3004
H 0.5519 3.0237 1.1511
H -2.3725 2.4736 0.6103
H -3.4331 4.2249 -0.2918
H -2.6457 5.7303 -0.6248
H -1.4315 0.9379 -0.9037
H -1.6853 2.3888 -1.8454
H 0.8402 2.9081 -1.1320
H 0.4694 1.8918 -2.5000
H 2.1262 -1.0744 -1.4113
H 2.2142 0.2151 -2.6072
H 1.2367 -3.5001 -2.0311
H 0.3540 -5.2491 -0.5192
H -1.8293 -4.9285 0.6045
H -3.1285 -2.8613 0.2013
H -2.2327 -1.1097 -1.3029
H 3.1279 0.4832 0.2336
H 2.3449 2.0998 0.5435

Rotational constants (GHz): 0.359, 0.174, 0.150

## C#C[C@H]1C[C@@H](SC)C[C@@H]1C(C)(C)C, C12H20S

33
C#C[C@H]1C[C@@H](SC)C[C@@H]1C(C)(C)C
C 3.6848 -0.0479 -0.8224
C 2.4881 0.0824 -0.7449
C 1.0372 0.2090 -0.6689
C 0.3208 -0.4453 -1.8601
C -1.1004 -0.6013 -1.3389
S -2.1644 -1.7169 -2.2690
C -2.2905 -0.8097 -3.8194
C -0.8849 -1.1346 0.0778
C 0.4091 -0.4564 0.5925
C 0.2026 0.5025 1.7836
C -0.8443 1.5767 1.4878
C 1.5268 1.1809 2.1349
C -0.2519 -0.3151 2.9936
H 4.7382 -0.1581 -0.8892
H 0.7899 1.2734 -0.6682
H 0.7457 -1.4317 -2.0546
H 0.4009 0.1505 -2.7679
H -1.5854 0.3786 -1.2976
H -2.9712 -1.3680 -4.4574
H -2.7004 0.1847 -3.6524
H -1.3252 -0.7359 -4.3144
H -1.7482 -0.9545 0.7143
H -0.7424 -2.2155 0.0254
H 1.1015 -1.2288 0.9342
H -0.5492 2.2164 0.6553
H -1.8181 1.1442 1.2567
H -0.9676 2.2180 2.3615
H 2.3026 0.4411 2.3357
H 1.4042 1.7987 3.0257
H 1.8817 1.8224 1.3285
H -1.2064 -0.8099 2.8144
H 0.4860 -1.0806 3.2388
H -0.3697 0.3308 3.8648

Rotational constants (GHz): 0.991, 0.448, 0.350

## CS[C@H]1C[N@@]1Oc1ccccc1, C9H11NOS

23
CS[C@H]1C[N@@]1Oc1ccccc1
C 1.7381 -1.8439 0.1128
S 1.6143 -1.3430 -1.6159
C 1.9573 0.3743 -1.4582
C 1.5193 1.2815 -2.5414
N 0.8903 1.4145 -1.2286
O -0.4138 0.8442 -1.3431
C -0.9511 0.5506 -0.1183
C -0.3915 0.9392 1.0930
C -1.0354 0.5813 2.2763
C -2.2141 -0.1512 2.2560
C -2.7598 -0.5313 1.0314
C -2.1333 -0.1859 -0.1559
H 0.9145 -1.4415 0.6964
H 1.6943 -2.9304 0.1222
H 2.6903 -1.5253 0.5318
H 2.8549 0.6205 -0.9057
H 2.1314 2.1182 -2.8413
H 0.8893 0.8455 -3.3043
H 0.5215 1.5123 1.1067
H -0.6033 0.8831 3.2202
H -2.7026 -0.4253 3.1796
H -3.6749 -1.1056 1.0003
H -2.5358 -0.4815 -1.1139

Rotational constants (GHz): 1.465, 0.573, 0.511